**Interaction energies (calculated, isolated molecules, molecules kept rigid in the shapes that they have in contact, zero with the same shapes far apart, from a machine-learned potential, ±0.1 kcal/mol)**

**O=CC1CCC1 and 2-pyridone (O=c1cccc[nH]1), O···H**

distance (Å): interaction energy (kcal/mol)
1.46: -3.8
1.66: -9.5
1.86: -10.8
2.06: -10.1
2.26: -8.8
2.56: -6.7
2.86: -5.0
3.36: -3.1
3.86: -2.0
4.86: -1.0
5.86: -0.5
7.86: -0.2

**BrC1C=CC=C1 and pyridine (c1ccncc1), Br···C**

3.45: -2.1
3.65: -4.1
3.85: -4.5
4.05: -4.2
4.25: -3.7
4.55: -2.9
4.85: -2.2
5.35: -1.3
5.85: -0.8
6.85: -0.3
7.85: -0.2
9.85: -0.1

**OB(O)OCCl and pyridine (c1ccncc1), H···N**

1.39: -3.4
1.59: -10.4
1.79: -11.9
1.99: -11.1
2.19: -9.5
2.49: -7.1
2.79: -5.1
3.29: -3.0
3.79: -1.8
4.79: -0.7
5.79: -0.3
7.79: -0.1

**OC[C@@H](O)Cl and bromomethane (CBr), H···Br**

2.21: -2.5
2.41: -4.9
2.61: -5.5
2.81: -5.2
3.01: -4.5
3.31: -3.5
3.61: -2.6
4.11: -1.6
4.61: -1.0
5.61: -0.4
6.61: -0.2
8.61: -0.1

**BrN1CCCO1 and fluoroform (FC(F)F), O···C**

2.70: -2.2
2.90: -4.4
3.10: -4.8
3.30: -4.6
3.50: -4.0
3.80: -3.2
4.10: -2.4
4.60: -1.6
5.10: -1.1
6.10: -0.6
7.10: -0.3
9.10: -0.1

**Fc1ccno1 and benzene (c1ccccc1), C···C**

2.82: -1.6
3.02: -3.5
3.22: -3.9
3.42: -3.7
3.62: -3.2
3.92: -2.5
4.22: -1.8
4.72: -1.1
5.22: -0.6
6.22: -0.3
7.22: -0.1
9.22: 0.0